Computed heats of reaction (isolated molecules, 298.15 K, ±3 kJ/mol)

reaction: type | ΔH (kJ/mol)
NC(=O)C1CCC(S)C1 + chlorine (ClCl) → NC(=O)C1CCC(S)(Cl)C1 + hydrogen chloride (Cl): chlorination of a saturated carbon | -127
NC(=O)C1CCC(S)C1 + methane (C) → CC1CCC(S)C1 + formamide (NC=O): exchange of groups with methane | 39
COC(NC(=O)c1ccccc1)c1ccccc1 + chlorine (ClCl) → COC(Cl)(NC(=O)c1ccccc1)c1ccccc1 + hydrogen chloride (Cl): chlorination of a saturated carbon | -117
COC(NC(=O)c1ccccc1)c1ccccc1 + chlorine (ClCl) → O=C(NC(OCCl)c1ccccc1)c1ccccc1 + hydrogen chloride (Cl): chlorination of a saturated carbon | -132
CC(C)(CC1CC1)C(N)=O + methane (C) → CC(C)(C)CC1CC1 + formamide (NC=O): exchange of groups with methane | 34
CC(C)(CC1CC1)C(N)=O + chlorine (ClCl) → CC(C)(CC1(Cl)CC1)C(N)=O + hydrogen chloride (Cl): chlorination of a saturated carbon | -123
NCc1cc(C(=O)O)[nH]n1 + chlorine (ClCl) → NCc1n[nH]c(C(=O)O)c1Cl + hydrogen chloride (Cl): chlorination of the aromatic ring | -104
NCc1cc(C(=O)O)[nH]n1 + methanol (CO) → COC(=O)c1cc(CN)n[nH]1 + water (O): esterification with methanol | -21
C=Cc1ccc(C(N)=O)o1 + water (O) → NC(=O)c1ccc(CCO)o1: addition of water to the C=C bond | -27
C=Cc1ccc(C(N)=O)o1 + water (O) → C=Cc1ccc(C(=O)O)o1 + ammonia (N): hydrolysis of the C(=O)-N bond | 13
CN(C)CC=CC(=O)CF + hydrogen ([H][H]) → CN(C)CC=CC(O)CF: hydrogenation of the C=O bond | -67
CN(C)CC=CC(=O)CF + chlorine (ClCl) → CN(C)C(Cl)C=CC(=O)CF + hydrogen chloride (Cl): chlorination of a saturated carbon | -142
NC(B(O)O)C(=O)O + methane (C) → acetic acid (CC(=O)O) + NCB(O)O: exchange of groups with methane | 35
NC(B(O)O)C(=O)O + methane (C) → CC(N)B(O)O + formic acid (O=CO): exchange of groups with methane | 60
COC(C)(C)c1ccncn1 + methane (C) → ethane (CC) + COC(C)c1ccncn1: exchange of groups with methane | 21
COC(C)(C)c1ccncn1 + chlorine (ClCl) → COC(C)(CCl)c1ccncn1 + hydrogen chloride (Cl): chlorination of a saturated carbon | -116
N#CCC(=O)C=[N+]=[N-] + hydrogen ([H][H]) → N#CCC(O)C=[N+]=[N-]: hydrogenation of the C=O bond | -28
N#CCC(=O)C=[N+]=[N-] + chlorine (ClCl) → N#CC(Cl)C(=O)C=[N+]=[N-] + hydrogen chloride (Cl): chlorination of a saturated carbon | -84
2-trifluoromethoxypyridine (FC(F)(F)Oc1ccccn1) + nitric acid (O[N+](=O)[O-]) → O=[N+]([O-])c1ccnc(OC(F)(F)F)c1 + water (O): nitration of the aromatic ring with nitric acid | -110
2-trifluoromethoxypyridine (FC(F)(F)Oc1ccccn1) + chlorine (ClCl) → FC(F)(F)Oc1ncccc1Cl + hydrogen chloride (Cl): chlorination of the aromatic ring | -108
O=C1CC(c2ccco2)CO1 + chlorine (ClCl) → O=C1CC(c2cc(Cl)co2)CO1 + hydrogen chloride (Cl): chlorination of the aromatic ring | -107
O=C1CC(c2ccco2)CO1 + chlorine (ClCl) → O=C1CC(c2ccco2)C(Cl)O1 + hydrogen chloride (Cl): chlorination of a saturated carbon | -130